# Computed electron affinities of radicals (gas phase, 298.15 K, ±0.7 kcal/mol)

{"radical": "C#CC(C(N)=O)n1nc(C#N)c(C(COC(F)(F)F)[N]C)n1", "anion": "C#CC(C(N)=O)n1nc(C#N)c(C(COC(F)(F)F)[N-]C)n1", "electron_affinity_kcal_per_mol": 48.0}
{"radical": "C#CC(C)(CN(c1coc(F)n1)C1(C(=C)O)NCCO1)OCC[O]", "anion": "C#CC(C)(CN(c1coc(F)n1)C1(C(=C)O)NCCO1)OCC[O-]", "electron_affinity_kcal_per_mol": 49.5}
{"radical": "C#CC(C)(CN(c1coc(F)n1)C1(C(=C)[O])NCCO1)OCCO", "anion": "C#CC(C)(CN(c1coc(F)n1)C1(C(=C)[O-])NCCO1)OCCO", "electron_affinity_kcal_per_mol": 60.3}
{"radical": "C#C[C](C(N)=O)n1nc(C#N)c(C(COC(F)(F)F)NC)n1", "anion": "C#C[C-](C(N)=O)n1nc(C#N)c(C(COC(F)(F)F)NC)n1", "electron_affinity_kcal_per_mol": 66.1}
{"radical": "C#CC(=O)c1ccc(C[N]c2nccc(C(=O)O)n2)cc1", "anion": "C#CC(=O)c1ccc(C[N-]c2nccc(C(=O)O)n2)cc1", "electron_affinity_kcal_per_mol": 77.0}
{"radical": "C#CC(C([NH])=O)(c1ccc(C(=O)O)cn1)[N+](=O)[O-]", "anion": "C#CC(C([NH-])=O)(c1ccc(C(=O)O)cn1)[N+](=O)[O-]", "electron_affinity_kcal_per_mol": 89.0}
{"radical": "C#CC(C([NH])=O)n1nc(C#N)c(C(COC(F)(F)F)NC)n1", "anion": "C#CC(C([NH-])=O)n1nc(C#N)c(C(COC(F)(F)F)NC)n1", "electron_affinity_kcal_per_mol": 89.7}
{"radical": "[C]#CC(=O)c1ccc(CNc2nccc(C(=O)O)n2)cc1", "anion": "[C-]#CC(=O)c1ccc(CNc2nccc(C(=O)O)n2)cc1", "electron_affinity_kcal_per_mol": 91.7}
{"radical": "C#CC(=O)c1ccc(CNc2nccc(C([O])=O)n2)cc1", "anion": "C#CC(=O)c1ccc(CNc2nccc(C(=O)[O-])n2)cc1", "electron_affinity_kcal_per_mol": 92.8}
{"radical": "[C]#CC(C)(CN(c1coc(F)n1)C1(C(=C)O)NCCO1)OCCO", "anion": "[C-]#CC(C)(CN(c1coc(F)n1)C1(C(=C)O)NCCO1)OCCO", "electron_affinity_kcal_per_mol": 94.8}
{"radical": "[C]#CC(C(N)=O)(c1ccc(C(=O)O)cn1)[N+](=O)[O-]", "anion": "[C-]#CC(C(N)=O)(c1ccc(C(=O)O)cn1)[N+](=O)[O-]", "electron_affinity_kcal_per_mol": 98.2}
{"radical": "[C]#CC(C(N)=O)n1nc(C#N)c(C(COC(F)(F)F)NC)n1", "anion": "[C-]#CC(C(N)=O)n1nc(C#N)c(C(COC(F)(F)F)NC)n1", "electron_affinity_kcal_per_mol": 98.3}
{"radical": "C#CC(C(N)=O)(c1ccc(C([O])=O)cn1)[N+](=O)[O-]", "anion": "C#CC(C(N)=O)(c1ccc(C(=O)[O-])cn1)[N+](=O)[O-]", "electron_affinity_kcal_per_mol": 99.8}